# Isomers, computed (isolated molecules, 298.15 K, ±0.4 kcal/mol)

## C7H10O3

isomer: ΔH relative to the lowest isomer listed (kcal/mol)
- C=CO[C@@H](/C=C/C)C(=O)O: 5.0
- C=CO[C@@H](C)/C=C/C(=O)O: 0.0

## C10H17FN4O3S

- CC(C)(CF)[C@@]1(NO)COC[C@H]1COc1nnns1: 6.3
- CC(C)(CF)[C@@]1(NO)COC[C@@H]1COc1nnns1: 0.0